Acidities, computed (gas phase, 298.15 K, from a machine-learned potential, ±3 kJ/mol)

N#Cc1cc2c(COc3ccc[nH]3)cc3cnccc3c2nn1

ion formed: atom | deprotonation enthalpy (kJ/mol)
N#Cc1cc2c(COc3ccc[n-]3)cc3cnccc3c2nn1: N | 1415

N#Cc1ccc(CC(=O)c2nnsn2)cc1

N#Cc1ccc([CH-]C(=O)c2nnsn2)cc1: C | 1356

N#Cc1ccc(OCc2ncccn2)c(CO)n1

N#Cc1ccc(OCc2ncccn2)c(C[O-])n1: O | 1507

N#Cc1cccc(B(O)O)c1N

N#Cc1cccc(B([O-])O)c1N: O | 1403
N#Cc1cccc(B(O)O)c1[NH-]: N | 1405